Bonds broken and formed, computed (isolated molecules, 298.15 K, bond dissociation enthalpies in kcal/mol, ±0.6 kcal/mol):

CC(=O)OOC(=O)Cc1ccco1 + ClCl (chlorine) -> O=C(CCl)OOC(=O)Cc1ccco1 + Cl (hydrogen chloride); broken C-H in CC(=O)OOC(=O)Cc1ccco1 99.4, Cl-Cl in ClCl (chlorine) 57.8; formed C-Cl in O=C(CCl)OOC(=O)Cc1ccco1 75.7, H-Cl in Cl (hydrogen chloride) 103.0; ΔH 157.2 - 178.7 = -21.5 kcal/mol

NC(=O)c1cnccc1C(=O)O + F (hydrogen fluoride) -> O=C(O)F + NC(=O)c1cccnc1 (3-carbamoylpyridine); broken C-C in NC(=O)c1cnccc1C(=O)O 100.4, F-H in F (hydrogen fluoride) 136.3; formed C-F in O=C(O)F 121.6, C-H in NC(=O)c1cccnc1 (3-carbamoylpyridine) 110.9; ΔH 236.7 - 232.5 = 4.2 kcal/mol

N#CC1C=COC=C1 + [H][H] (hydrogen) -> C1=COC=CC1 + C#N (hydrogen cyanide); broken C-C in N#CC1C=COC=C1 92.1, H-H in [H][H] (hydrogen) 104.1; formed C-H in C1=COC=CC1 74.2, C-H in C#N (hydrogen cyanide) 126.3; ΔH 196.2 - 200.5 = -4.3 kcal/mol